## Computed interaction energies (gas phase, molecules kept rigid in the shapes that they have in contact, zero with the same shapes far apart, from a machine-learned potential, ±0.1 kcal/mol)

### N[C@@H](CF)CBr and O, N···H

| distance (Å) | interaction energy (kcal/mol) |
| --- | --- |
| 1.57 | -3.1 |
| 1.77 | -7.2 |
| 1.97 | -8.1 |
| 2.17 | -7.6 |
| 2.37 | -6.6 |
| 2.67 | -5.0 |
| 2.97 | -3.6 |
| 3.47 | -2.0 |
| 3.97 | -1.1 |
| 4.97 | -0.4 |
| 5.97 | -0.1 |
| 7.97 | 0.0 |

### Cl/C=C/CCl and CSC, Cl···S

| distance (Å) | interaction energy (kcal/mol) |
| --- | --- |
| 3.85 | -3.9 |
| 4.05 | -5.1 |
| 4.25 | -5.4 |
| 4.45 | -5.3 |
| 4.65 | -4.8 |
| 4.95 | -4.0 |
| 5.25 | -3.2 |
| 5.75 | -2.1 |
| 6.25 | -1.4 |
| 7.25 | -0.6 |
| 8.25 | -0.2 |
| 10.25 | -0.1 |

### [C-]#[N+]CCOC and Fc1ccccc1, N···C

| distance (Å) | interaction energy (kcal/mol) |
| --- | --- |
| 2.95 | -2.6 |
| 3.15 | -4.4 |
| 3.35 | -4.8 |
| 3.55 | -4.6 |
| 3.75 | -4.1 |
| 4.05 | -3.3 |
| 4.35 | -2.5 |
| 4.85 | -1.6 |
| 5.35 | -1.1 |
| 6.35 | -0.5 |
| 7.35 | -0.3 |
| 9.35 | -0.1 |

### [C-]#[N+]CC1CC1 and CBr, C···Br

| distance (Å) | interaction energy (kcal/mol) |
| --- | --- |
| 3.50 | -2.5 |
| 3.70 | -4.0 |
| 3.90 | -4.4 |
| 4.10 | -4.2 |
| 4.30 | -3.7 |
| 4.60 | -3.0 |
| 4.90 | -2.3 |
| 5.40 | -1.5 |
| 5.90 | -1.0 |
| 6.90 | -0.5 |
| 7.90 | -0.3 |
| 9.90 | -0.1 |

### COCCF and CS, O···S

| distance (Å) | interaction energy (kcal/mol) |
| --- | --- |
| 3.13 | -2.1 |
| 3.33 | -4.0 |
| 3.53 | -4.4 |
| 3.73 | -4.1 |
| 3.93 | -3.6 |
| 4.23 | -2.8 |
| 4.53 | -2.1 |
| 5.03 | -1.2 |
| 5.53 | -0.7 |
| 6.53 | -0.3 |
| 7.53 | -0.2 |
| 9.53 | -0.1 |

### C#C and N#Cc1ccccc1, C···N

| distance (Å) | interaction energy (kcal/mol) |
| --- | --- |
| 3.02 | -1.9 |
| 3.22 | -3.1 |
| 3.42 | -3.3 |
| 3.62 | -3.2 |
| 3.82 | -2.8 |
| 4.12 | -2.3 |
| 4.42 | -1.8 |
| 4.92 | -1.1 |
| 5.42 | -0.8 |
| 6.42 | -0.3 |
| 7.42 | -0.2 |
| 9.42 | -0.1 |